Geometry of Br[C@H](c1nnon1)[C@H](/C=N\C1C[C@@H]2CCCC[C@H]2C1)n1cncn1, C15H20BrN7O, computed (gas phase, Å, at the energy minimum)

44
Br[C@H](c1nnon1)[C@H](/C=N\C1C[C@@H]2CCCC[C@H]2C1)n1cncn1
C 3.0084 -0.3066 -0.4633
C -2.5884 -0.5667 0.0077
H -5.5356 -1.9188 -1.1344
H -4.6715 -0.2006 0.4738
N 3.2357 4.1431 0.8410
C -2.1403 -2.2145 -1.8374
H -1.7976 -2.5207 0.2459
H -4.5336 -0.7209 -1.9321
H -3.9554 -2.9740 -2.7401
C -4.0307 -1.0170 0.1352
C 3.3860 1.8773 1.9506
H 3.2465 -1.1230 0.1973
N 2.2486 1.6695 -1.0932
C 1.5795 0.1157 2.1234
C -1.8504 -0.1019 1.2547
C -0.2875 -1.1231 -0.3540
N 3.9767 4.8491 0.1220
C 2.7015 0.9478 -2.1029
H -1.5133 -3.0427 -2.1732
H 1.3865 2.0687 1.2050
N 2.4490 0.8427 -0.0377
H 0.4646 -1.8845 -0.1498
C -3.6042 -2.6536 -1.7582
H -2.1741 0.8686 1.6299
C -4.5127 -1.5486 -1.2168
C -0.3764 -0.0940 0.8122
C -1.6953 -1.7036 -0.4800
H -1.9720 -0.8362 2.0543
H 4.1555 1.1198 2.0791
O 5.1834 4.1657 -0.0596
H -4.0927 -1.8098 0.8878
H -3.6741 -3.5243 -1.0994
C 3.9356 2.9923 1.1451
C 2.1298 1.2793 1.3111
N 3.1818 -0.2790 -1.7685
N 5.1157 2.9914 0.6078
H 2.6814 1.3193 -3.1121
Br 2.9505 2.5277 3.7307
H 2.1959 -0.2274 2.9518
H -2.5433 0.2343 -0.7437
H -0.1232 0.8981 0.4292
H 0.0016 -0.6099 -1.2738
N 0.4911 -0.4978 1.9083
H -2.0329 -1.4113 -2.5739

Rotational constants (GHz): 0.364, 0.102, 0.088